Bond strengths (computed, isolated molecules, 298.15 K, some bonds left out, ±2 kJ/mol)

COc1ccc2ccc(Cl)cc2n1

bond: radicals formed | bond dissociation enthalpy (kJ/mol)
C-O: [CH3] + [O]c1ccc2ccc(Cl)cc2n1 | 316
C-O: C[O] + Clc1ccc2cc[c]nc2c1 | 441
C-Cl: COc1ccc2cc[c]cc2n1 + [Cl] | 405
C-H: [CH2]Oc1ccc2ccc(Cl)cc2n1 + [H] | 413
C-H: COc1[c]cc2ccc(Cl)cc2n1 + [H] | 480
C-H: COc1c[c]c2ccc(Cl)cc2n1 + [H] | 473
C-H: COc1ccc2[c]cc(Cl)cc2n1 + [H] | 473
C-H: COc1ccc2c[c]c(Cl)cc2n1 + [H] | 481
C-H: COc1ccc2ccc(Cl)[c]c2n1 + [H] | 487

CC1CCCCC1[N+](=O)[O-]

C-C: [CH3] + O=[N+]([O-])C1[CH]CCCC1 | 378
C-H: [CH2]C1CCCCC1[N+](=O)[O-] + [H] | 429
C-H: C[C]1CCCCC1[N+](=O)[O-] + [H] | 407
C-H: CC1[CH]CCCC1[N+](=O)[O-] + [H] | 416
C-H: CC1C[CH]CCC1[N+](=O)[O-] + [H] | 416
C-H: CC1CC[CH]CC1[N+](=O)[O-] + [H] | 415
C-H: CC1CCC[CH]C1[N+](=O)[O-] + [H] | 421
C-N: CC1[CH]CCCC1 + O=[N+][O-] | 268

COC[SiH2]C1CO1

C-O: [CH3] + [O]C[SiH2]C1CO1 | 319
C-O: C[O] + [CH2][SiH2]C1CO1 | 332
C-Si: [CH2]OC + [SiH2]C1CO1 | 339
C-Si: COC[SiH2] + [CH]1CO1 | 380
C-H: [CH2]OC[SiH2]C1CO1 + [H] | 404
C-H: CO[CH][SiH2]C1CO1 + [H] | 377
Si-H: COC[SiH]C1CO1 + [H] | 388
C-H: COC[SiH2][C]1CO1 + [H] | 405
C-H: COC[SiH2]C1[CH]O1 + [H] | 434

COc1cc2cccc(C#N)c2[nH]1

C-O: [CH3] + N#Cc1cccc2cc([O])[nH]c12 | 213
C-O: C[O] + N#Cc1cccc2c[c][nH]c12 | 459
C-C: COc1cc2ccc[c]c2[nH]1 + [C]#N | 573
C-H: [CH2]Oc1cc2cccc(C#N)c2[nH]1 + [H] | 416
C-H: COc1[c]c2cccc(C#N)c2[nH]1 + [H] | 506
C-H: COc1cc2[c]ccc(C#N)c2[nH]1 + [H] | 474
C-H: COc1cc2c[c]cc(C#N)c2[nH]1 + [H] | 475
C-H: COc1cc2cc[c]c(C#N)c2[nH]1 + [H] | 481
N-H: COC1=Cc2cccc(C#N)c2[N]1 + [H] | 363